Proton affinities (calculated, gas phase, 298.15 K, ±0.5 kcal/mol)

**O=P(O)(O)OC=CF**

ion formed	atom	proton affinity (kcal/mol)
OP(O)(=[OH+])OC=CF	O	201.9
O=P(O)([OH2+])OC=CF	O	170.9
O=P(O)(O)[OH+]C=CF	O	170.4

**C=NCCC#N**

ion formed	atom	proton affinity (kcal/mol)
C=[NH+]CCC#N	N	209.7
C=NCCC#[NH+]	N	193.3

**O=C(O)CCSCCO**

ion formed	atom	proton affinity (kcal/mol)
OCCSCCC(O)=[OH+]	O	212.6
O=C(O)CCSCC[OH2+]	O	209.3
O=C(O)CC[SH+]CCO	S	208.4

**NN1CCN(Cl)CC1**

ion formed	atom	proton affinity (kcal/mol)
N[NH+]1CCN(Cl)CC1	N	217.9
NN1CC[NH+](Cl)CC1	N	211.2
[NH3+]N1CCN(Cl)CC1	N	210.7